# Calculated electron affinities of radicals (isolated molecules, 298.15 K, from a machine-learned potential, ±0.02 eV)

radical	anion	electron affinity (eV)
[NH]Cc1c[nH]c2cc(CO)ccc12	[NH-]Cc1c[nH]c2cc(CO)ccc12	0.983
NCc1c[nH]c2cc(C[O])ccc12	NCc1c[nH]c2cc(C[O-])ccc12	2.185
C=CCC=NC(=O)[CH]P(C)C	C=CCC=NC(=O)[CH-]P(C)C	2.276
NCC1=C[N]c2cc(CO)ccc21	NCc1c[n-]c2cc(CO)ccc12	2.677